Reaction enthalpies from bond strengths, calculated (gas phase, 298.15 K, bond dissociation enthalpies in kJ/mol, ±2 kJ/mol):

N#CCC=NCCC#N + Cl → N#CCC=NCCl + CC#N
Broken: C-C in N#CCC=NCCC#N 302.1, Cl-H in Cl 431.1
Formed: C-Cl in N#CCC=NCCl 296.4, C-H in CC#N 403.1
ΔH = 733.2 - 699.5 = 33.7 kJ/mol